Distorted molecules: calculated positions (Å) and forces (eV/Å, ±0.009); atoms in the order of the SMILES, hydrogens last

## C=C[C@H](S/C=C\F)c1ccc(N)cc1

Energy above the relaxed shape: 3.736 eV

C1: at (2.925, -1.363, -0.114); force (0.004, -0.035, 0.016)
C2: at (2.049, -0.363, -0.009); force (0.983, -0.336, -0.525)
C3: at (0.686, -0.396, -0.620); force (4.889, 0.377, -3.400)
S4: at (0.521, 0.876, -1.934); force (0.511, 0.101, -0.876)
C5: at (1.795, 0.363, -3.008); force (0.026, 0.096, -0.241)
C6: at (1.869, 0.705, -4.290); force (0.032, -0.034, 0.023)
F7: at (0.931, 1.467, -4.872); force (-0.006, 0.000, 0.007)
C8: at (-0.121, 0.162, 0.300); force (-9.528, -10.059, 2.462)
C9: at (-1.362, -1.105, 0.656); force (1.156, 2.286, 0.262)
C10: at (-2.360, -0.890, 1.597); force (1.382, -0.921, -1.579)
C11: at (-2.429, 0.319, 2.289); force (0.691, 1.980, 0.486)
N12: at (-3.391, 0.520, 3.280); force (0.017, -0.199, -0.173)
C13: at (-1.476, 1.303, 2.015); force (-1.714, -1.002, 0.883)
C14: at (-0.482, 1.079, 1.075); force (2.048, 6.344, 1.605)
H15: at (2.677, -2.268, -0.656); force (0.009, 0.018, 0.014)
H16: at (3.899, -1.310, 0.348); force (0.006, -0.021, 0.038)
H17: at (2.307, 0.537, 0.536); force (-0.037, -0.006, -0.035)
H18: at (0.516, -1.368, -1.084); force (-0.600, 0.076, 0.511)
H19: at (2.597, -0.233, -2.591); force (-0.015, 0.016, 0.006)
H20: at (2.667, 0.427, -4.959); force (0.007, 0.001, -0.028)
H21: at (-1.327, -2.049, 0.127); force (0.166, 0.011, -0.143)
H22: at (-3.090, -1.663, 1.798); force (-0.051, -0.101, -0.014)
H23: at (-4.216, -0.047, 3.177); force (-0.019, -0.012, -0.008)
H24: at (-3.627, 1.484, 3.441); force (0.026, 0.019, 0.027)
H25: at (-1.514, 2.246, 2.545); force (0.088, -0.067, -0.109)
H26: at (0.239, 1.860, 0.872); force (-0.072, 1.468, 0.795)

## C=CC(=O)CB(O)O

Energy above the relaxed shape: 0.173 eV

C1: at (-1.857, -0.317, -1.867); force (-0.020, 0.036, 0.013)
C2: at (-0.779, -1.056, -1.596); force (0.049, -0.069, -0.008)
C3: at (0.177, -0.766, -0.503); force (-0.065, 0.130, 0.060)
O4: at (1.129, -1.521, -0.353); force (0.097, -0.093, 0.001)
C5: at (-0.046, 0.430, 0.387); force (-0.005, 0.015, -0.025)
B6: at (1.053, 0.710, 1.496); force (0.148, -0.234, -0.074)
O7: at (2.132, -0.080, 1.697); force (0.005, -2.325, -1.962)
O8: at (0.863, 1.814, 2.271); force (-0.004, 0.080, 0.071)
H9: at (-2.101, 0.563, -1.290); force (-0.004, -0.003, -0.003)
H10: at (-2.522, -0.578, -2.677); force (0.011, -0.007, 0.005)
H11: at (-0.540, -1.938, -2.176); force (-0.001, 0.008, -0.001)
H12: at (-1.020, 0.319, 0.873); force (-0.016, -0.007, -0.008)
H13: at (-0.159, 1.319, -0.240); force (-0.009, -0.009, -0.007)
H14: at (2.107, -0.885, 0.997); force (-0.163, 2.493, 1.979)
H15: at (1.564, 1.910, 2.920); force (-0.023, -0.015, -0.037)

## OCCCOC(=S)CC1CC1

Energy above the relaxed shape: 7.616 eV

O1: at (1.792, -1.869, 0.611); force (-1.494, 2.801, 0.994)
C2: at (2.808, -0.817, 1.246); force (-1.539, -3.153, -12.154)
C3: at (2.368, 0.147, 1.990); force (-8.157, 3.386, 10.875)
C4: at (1.129, 1.059, 1.575); force (5.301, 0.617, 1.838)
O5: at (0.095, 0.192, 1.030); force (1.627, 3.582, 0.872)
C6: at (-0.789, 1.095, 0.681); force (-6.636, -2.209, -4.587)
S7: at (-1.151, 2.682, 0.533); force (1.405, -0.297, 0.961)
C8: at (-2.059, 0.043, -0.264); force (6.426, -0.165, 3.268)
C9: at (-1.409, -0.262, -1.578); force (0.582, -5.878, 6.440)
C10: at (-1.534, 0.524, -2.698); force (-2.050, -1.250, -0.327)
C11: at (-2.415, -0.793, -2.486); force (-2.065, 1.186, -2.861)
H12: at (0.919, -1.325, 0.366); force (3.117, -1.791, 0.935)
H13: at (3.526, -1.386, 1.619); force (3.301, -2.320, 1.071)
H14: at (2.954, -0.252, 0.206); force (1.387, -1.433, 1.409)
H15: at (3.070, 0.570, 2.740); force (-0.293, 0.370, -1.040)
H16: at (1.684, -0.526, 2.834); force (1.640, 1.255, -1.120)
H17: at (1.813, 1.733, 0.831); force (-3.119, -0.769, 0.908)
H18: at (0.705, 1.599, 2.572); force (1.136, -0.990, -2.845)
H19: at (-2.128, -0.748, 0.521); force (-0.373, 0.169, -1.330)
H20: at (-2.862, 0.581, -0.461); force (-3.832, 2.625, 0.035)
H21: at (-0.662, -1.059, -1.345); force (0.281, 1.166, -0.956)
H22: at (-1.970, 1.399, -2.430); force (-1.110, 2.774, -0.364)
H23: at (-0.752, 0.392, -3.301); force (2.498, 0.390, -2.869)
H24: at (-3.533, -0.591, -2.400); force (1.782, -0.232, 0.354)
H25: at (-2.206, -1.570, -3.222); force (0.185, 0.168, 0.497)

## N=C=NCC(N)=O

Energy above the relaxed shape: 0.225 eV

N1: at (0.526, 2.188, 2.336); force (-0.365, -2.193, -1.876)
C2: at (0.376, 1.325, 1.417); force (0.614, 3.280, 2.508)
N3: at (0.414, 0.449, 0.589); force (0.897, 0.087, -0.130)
C4: at (-0.666, -0.383, 0.208); force (-2.049, 0.253, 0.929)
C5: at (-0.480, -1.111, -1.058); force (0.940, -1.946, -1.576)
N6: at (0.761, -1.004, -1.616); force (-0.908, 0.759, 1.250)
O7: at (-1.328, -1.868, -1.517); force (0.078, 0.810, 0.428)
H8: at (0.340, 3.170, 2.150); force (-0.029, -0.387, -0.244)
H9: at (-0.872, -1.109, 1.010); force (0.026, 0.069, -0.402)
H10: at (-1.584, 0.222, 0.085); force (0.251, -0.343, 0.097)
H11: at (0.955, -1.483, -2.450); force (0.218, -0.490, -0.869)
H12: at (1.416, -0.392, -1.177); force (0.327, 0.100, -0.117)

## c1ccc(ON2CC2)cc1

Energy above the relaxed shape: 0.285 eV

C1: at (-3.065, 0.293, 0.495); force (-1.521, 0.670, 1.151)
C2: at (-2.294, 0.793, 1.534); force (1.569, 0.054, 0.519)
C3: at (-0.880, 0.749, 1.478); force (-1.431, 0.092, -0.424)
C4: at (-0.288, 0.228, 0.330); force (-1.452, -0.454, -0.338)
O5: at (1.051, 0.256, 0.357); force (1.274, -0.475, -0.825)
N6: at (1.598, -0.343, -0.868); force (1.066, 0.444, 0.551)
C7: at (2.987, 0.223, -0.986); force (-0.775, -1.259, -1.749)
C8: at (2.793, -1.141, -0.471); force (-0.500, 1.422, 2.642)
C9: at (-1.073, -0.303, -0.724); force (-0.936, 1.186, 1.969)
C10: at (-2.478, -0.234, -0.618); force (1.434, -0.330, -0.283)
H11: at (-4.161, 0.363, 0.612); force (0.728, -0.180, -0.306)
H12: at (-2.726, 1.207, 2.438); force (-0.217, -0.051, -0.207)
H13: at (-0.259, 1.153, 2.265); force (-0.060, -0.063, 0.017)
H14: at (3.212, 0.983, -0.304); force (0.294, 0.927, 0.762)
H15: at (3.293, 0.339, -2.033); force (-0.107, 0.148, 0.606)
H16: at (2.952, -1.980, -1.053); force (0.325, -1.429, -1.118)
H17: at (2.927, -1.273, 0.634); force (-0.243, 0.095, -1.258)
H18: at (-0.623, -0.688, -1.574); force (0.748, -0.638, -1.290)
H19: at (-3.084, -0.626, -1.405); force (-0.196, -0.160, -0.418)

## CSC[C@H](C=O)c1ccc([N+](=O)[O-])cc1

Energy above the relaxed shape: 1.667 eV

C1: at (-2.938, 2.869, -0.059); force (3.652, -0.145, 4.698)
S2: at (-2.290, 1.202, 0.138); force (-1.242, -0.830, -1.397)
C3: at (-0.955, 1.488, 1.204); force (-0.528, -0.383, 3.786)
C4: at (-0.304, 0.169, 1.659); force (0.322, -0.161, -1.900)
C5: at (0.836, 0.349, 2.591); force (-2.207, 8.606, 0.027)
O6: at (1.146, 1.525, 2.976); force (-0.275, -3.739, -1.018)
C7: at (0.314, -0.511, 0.429); force (-0.127, -1.436, -0.396)
C8: at (-0.263, -1.714, 0.034); force (3.123, -0.319, -3.080)
C9: at (0.318, -2.428, -1.118); force (-2.061, 1.207, 2.277)
C10: at (1.388, -1.879, -1.727); force (0.820, -0.404, -2.177)
N11: at (1.855, -2.555, -3.014); force (2.593, 2.848, 0.379)
O12: at (2.844, -1.925, -3.574); force (-2.707, -2.264, 0.914)
O13: at (1.311, -3.563, -3.384); force (0.197, -0.068, -0.391)
C14: at (2.000, -0.675, -1.389); force (-2.060, -0.789, 2.150)
C15: at (1.458, -0.030, -0.290); force (-0.622, 1.233, 1.089)
H16: at (-3.153, 3.220, 0.980); force (-0.085, -0.076, -0.808)
H17: at (-3.759, 2.904, -0.595); force (-3.859, -0.131, -2.741)
H18: at (-2.171, 3.501, -0.426); force (0.613, 0.620, -0.666)
H19: at (-1.299, 1.962, 2.173); force (0.169, -0.170, -1.050)
H20: at (-0.222, 2.118, 0.821); force (1.300, 1.095, -0.883)
H21: at (-1.034, -0.528, 2.109); force (0.234, 0.317, -0.250)
H22: at (1.254, -0.456, 2.961); force (2.572, -4.149, 1.876)
H23: at (-1.084, -2.138, 0.492); force (-1.575, -0.602, 0.980)
H24: at (-0.187, -3.277, -1.548); force (0.152, -0.218, 0.125)
H25: at (2.850, -0.344, -1.857); force (1.597, 0.765, -1.145)
H26: at (1.852, 0.948, 0.057); force (0.003, -0.803, -0.395)